# Calculated geometry (isolated molecules, Å, at the energy minimum)

## COCC[P@@](C)O[C@](C)(CC(=O)O[C@@H](C)C(=O)OC)n1cnnn1, C13H23N4O6P

47
COCC[P@@](C)O[C@](C)(CC(=O)O[C@@H](C)C(=O)OC)n1cnnn1 C13H23N4O6P
O 1.548 -0.242 -0.665
H 4.151 2.231 -1.462
C 2.290 -0.217 1.636
C 0.114 -2.926 0.078
H 2.506 0.657 2.247
O 0.167 1.336 1.772
H 3.022 -2.203 1.264
C -1.738 -1.433 0.997
C -0.000 0.155 1.944
O 1.002 -0.736 1.974
C -3.154 -1.945 1.190
H -1.881 1.574 -2.771
C 0.847 4.136 -1.596
H -0.590 0.497 -2.213
H 3.270 -1.625 2.917
H 0.105 4.899 -1.344
N 0.766 -3.969 0.542
C -1.335 1.227 -1.890
H -2.084 0.291 2.223
C -1.340 -0.500 2.149
N -0.828 -2.582 0.965
N -0.746 -3.417 2.014
O 0.234 2.993 -2.148
H -1.329 -1.084 3.069
C 3.382 1.468 -1.445
H -4.023 0.140 -2.702
C 2.290 0.201 0.174
N 0.206 -4.246 1.747
H 1.407 3.887 -0.688
H 4.285 -0.999 1.606
C -0.665 2.407 -1.223
H -0.128 2.098 -0.324
H 3.681 0.608 -2.038
H -4.105 -1.279 -1.658
H -3.849 -1.107 1.205
P -2.550 0.381 -0.811
H 1.528 4.534 -2.343
H 2.435 1.852 -1.816
C -3.428 -0.557 -2.111
H -1.416 3.147 -0.920
H -3.223 -2.489 2.129
H -3.409 -2.618 0.373
C 3.284 -1.336 1.869
H -2.726 -1.076 -2.763
H 0.301 -2.394 -0.834
O -1.533 -0.827 -0.256
O 3.257 1.085 -0.063

Rotational constants (GHz): 0.280, 0.219, 0.150

## N#CC[C@@H]1C(=O)NC(=O)[C@@H]1C(F)F, C7H6F2N2O2

19
N#CC[C@@H]1C(=O)NC(=O)[C@@H]1C(F)F C7H6F2N2O2
N 1.294 -1.786 0.195
H -0.089 1.679 1.175
C 0.592 -1.137 1.197
H -0.922 0.667 2.345
O 1.439 -1.803 -2.103
C -0.086 -0.280 -0.953
H -1.394 -1.010 0.567
N -3.174 1.872 0.513
F 1.604 1.296 -0.509
C 0.599 1.002 -1.382
C -0.523 -0.352 0.518
H 2.044 -2.432 0.385
H -0.898 -0.464 -1.653
H 1.027 0.924 -2.380
C -0.862 0.924 1.288
F -0.269 2.038 -1.358
C -2.146 1.475 0.862
C 0.957 -1.389 -1.082
O 0.807 -1.224 2.375

Rotational constants (GHz): 1.093, 0.720, 0.541

## N#CC[C@@H]1C(=O)NC(=O)[C@H]1C(F)F, C7H6F2N2O2

19
N#CC[C@@H]1C(=O)NC(=O)[C@H]1C(F)F C7H6F2N2O2
C -1.743 -0.876 -0.071
N -1.193 -2.271 2.075
H -2.503 -0.135 0.168
C 1.761 0.233 0.273
C 0.539 -1.201 -1.089
H -2.128 -1.529 -0.854
C 0.303 0.633 0.460
O 2.718 0.741 0.792
H 0.027 0.362 1.481
F -1.164 2.452 0.510
C -0.474 -0.186 -0.572
H 0.758 2.695 1.004
O 0.312 -2.139 -1.806
H 2.626 -1.330 -0.838
H -0.743 0.440 -1.423
C 0.140 2.125 0.314
C -1.470 -1.677 1.123
F 0.457 2.501 -0.953
N 1.779 -0.840 -0.596

Rotational constants (GHz): 0.985, 0.705, 0.572

## NS(=O)(=O)[C@]12CCCC[C@@H]1CCCC2, C10H19NO2S

33
NS(=O)(=O)[C@]12CCCC[C@@H]1CCCC2 C10H19NO2S
C -0.053 0.467 0.122
H 3.078 -0.830 0.378
H -1.167 -1.838 2.360
H 1.039 -1.308 -1.840
C 1.230 1.311 0.251
H 3.266 1.470 -0.385
H -1.341 1.815 1.231
C 0.333 -1.029 0.188
H 1.555 1.172 1.287
H -0.380 0.711 2.190
H -0.499 -2.990 0.324
C -1.743 -1.636 1.451
H -0.692 3.049 -1.943
C -2.187 -0.176 1.453
H 3.427 -0.853 -1.342
N -1.181 2.516 -1.239
O -2.155 0.249 -1.502
H -2.906 -0.016 0.653
H -2.176 2.691 -1.253
C -0.869 -1.966 0.243
H 0.811 -1.097 1.177
C 1.406 -1.424 -0.821
H -2.691 0.056 2.393
H 1.636 -2.482 -0.677
O 0.038 0.777 -2.522
C 2.377 0.908 -0.676
C 2.666 -0.589 -0.607
H -1.450 -1.903 -0.677
H 2.142 1.184 -1.701
H 0.989 2.369 0.142
C -1.004 0.779 1.294
H -2.616 -2.289 1.479
S -0.882 0.901 -1.433

Rotational constants (GHz): 0.799, 0.710, 0.523

## C[C@@]1([C@H](O)c2cccnn2)CCCCS1, C11H16N2OS

31
C[C@@]1([C@H](O)c2cccnn2)CCCCS1 C11H16N2OS
H -0.791 2.291 -1.747
N 0.436 -0.586 3.963
H 1.521 -0.901 -3.112
C 2.041 -1.794 2.651
C 0.675 -0.663 -2.468
C 0.166 -0.743 1.666
H -0.602 2.270 1.297
H -0.050 0.883 -3.758
C 1.322 -1.515 1.513
H 1.080 1.728 1.300
S 1.363 0.414 -1.185
C 1.556 -1.291 3.859
H -0.792 -0.693 -4.024
H 0.533 2.888 0.086
H -2.394 0.859 -2.970
C -0.156 0.882 -0.284
H -2.059 -0.483 -1.905
H -1.918 0.124 1.935
N -0.253 -0.321 2.854
H 0.330 -1.599 -2.024
H -2.083 1.695 -0.703
H -0.807 -1.180 -0.170
O -2.016 -0.029 0.983
H 2.944 -2.385 2.625
C -1.205 1.396 -1.275
C -0.722 -0.330 0.511
C -0.446 -0.000 -3.252
H 1.625 -1.864 0.539
C 0.244 2.010 0.660
C -1.613 0.405 -2.359
H 2.072 -1.467 4.792

Rotational constants (GHz): 1.094, 0.381, 0.336

## CCC(=N)Cc1ccc(C#N)cc1, C11H12N2

25
CCC(=N)Cc1ccc(C#N)cc1 C11H12N2
C 1.082 -1.267 3.080
C -0.151 1.508 -0.813
C 0.073 -1.279 1.946
C -1.637 0.039 0.580
H -0.640 -2.098 2.080
H 0.572 -1.480 0.994
H 1.613 -2.215 3.125
H -2.361 0.835 0.742
N -0.670 1.020 2.533
H -0.189 2.232 -0.010
C 1.410 1.093 -4.163
N 2.034 1.305 -5.115
H 0.597 -1.114 4.044
C 0.589 1.773 -1.954
H 1.821 -0.478 2.942
H 0.002 0.880 3.287
H -1.326 -1.564 -1.616
H -2.172 -0.907 0.480
C -0.723 -0.008 1.783
H 1.128 2.704 -2.058
H -0.006 -1.104 -3.657
C -0.050 -0.377 -2.859
C 0.642 0.827 -2.981
C -0.849 0.306 -0.679
C -0.789 -0.630 -1.710

Rotational constants (GHz): 1.830, 0.365, 0.362